**Calculated effects of one substituent (gas phase, 298.15 K, machine-learned potential, ±0.03 eV)**

**Bond dissociation enthalpy**

| substituent | molecule | product | bond dissociation enthalpy (eV) |
| --- | --- | --- | --- |
| cyclopropyl | N#Cc1cnccc1C1CC1 | N#Cc1cn[c]cc1C1CC1 + [H] | 4.624 |
| dimethylamino | CN(C)c1ccncc1C#N | CN(C)c1c[c]ncc1C#N + [H] | 4.672 |
| methoxy | COc1ccncc1C#N | COc1c[c]ncc1C#N + [H] | 4.672 |
| benzyl | N#Cc1cnccc1Cc1ccccc1 | N#Cc1cn[c]cc1Cc1ccccc1 + [H] | 4.674 |
| aminomethyl | N#Cc1cnccc1CN | N#Cc1cn[c]cc1CN + [H] | 4.678 |
| tert-butyl | CC(C)(C)c1ccncc1C#N | CC(C)(C)c1c[c]ncc1C#N + [H] | 4.680 |
| ethyl | CCc1ccncc1C#N | CCc1c[c]ncc1C#N + [H] | 4.680 |
| methyl | Cc1ccncc1C#N | Cc1c[c]ncc1C#N + [H] | 4.680 |
| hydroxymethyl | N#Cc1cnccc1CO | N#Cc1cn[c]cc1CO + [H] | 4.684 |
| amino | N#Cc1cnccc1N | N#Cc1cn[c]cc1N + [H] | 4.684 |
| isopropyl | CC(C)c1ccncc1C#N | CC(C)c1c[c]ncc1C#N + [H] | 4.685 |
| H | N#Cc1cccnc1 (3-cyanopyridine) | N#Cc1cc[c]nc1 + [H] | 4.687 |
| phenyl | N#Cc1cnccc1-c1ccccc1 | N#Cc1cn[c]cc1-c1ccccc1 + [H] | 4.688 |
| methylthio | CSc1ccncc1C#N | CSc1c[c]ncc1C#N + [H] | 4.692 |
| vinyl | C=Cc1ccncc1C#N | C=Cc1c[c]ncc1C#N + [H] | 4.695 |
| bromo | N#Cc1cnccc1Br | N#Cc1cn[c]cc1Br + [H] | 4.695 |
| acetamido | CC(=O)Nc1ccncc1C#N | CC(=O)Nc1c[c]ncc1C#N + [H] | 4.696 |
| acetoxy | CC(=O)Oc1ccncc1C#N | CC(=O)Oc1c[c]ncc1C#N + [H] | 4.696 |
| mercapto | N#Cc1cnccc1S | N#Cc1cn[c]cc1S + [H] | 4.698 |
| ethynyl | C#Cc1ccncc1C#N | C#Cc1c[c]ncc1C#N + [H] | 4.699 |
| hydroxy | N#Cc1cnccc1O | N#Cc1cn[c]cc1O + [H] | 4.700 |
| chloro | N#Cc1cnccc1Cl | N#Cc1cn[c]cc1Cl + [H] | 4.700 |
| fluoro | N#Cc1cnccc1F | N#Cc1cn[c]cc1F + [H] | 4.707 |
| carboxy | N#Cc1cnccc1C(=O)O | N#Cc1cn[c]cc1C(=O)O + [H] | 4.710 |
| methylsulfonyl | CS(=O)(=O)c1ccncc1C#N | CS(=O)(=O)c1c[c]ncc1C#N + [H] | 4.710 |
| acetyl | CC(=O)c1ccncc1C#N | CC(=O)c1c[c]ncc1C#N + [H] | 4.711 |
| formyl | N#Cc1cnccc1C=O | N#Cc1cn[c]cc1C=O + [H] | 4.712 |
| trifluoromethyl | N#Cc1cnccc1C(F)(F)F | N#Cc1cn[c]cc1C(F)(F)F + [H] | 4.714 |
| methoxycarbonyl | COC(=O)c1ccncc1C#N | COC(=O)c1c[c]ncc1C#N + [H] | 4.715 |
| carbamoyl | N#Cc1cnccc1C(N)=O | N#Cc1cn[c]cc1C(N)=O + [H] | 4.718 |
| cyano | N#Cc1ccncc1C#N | N#Cc1c[c]ncc1C#N + [H] | 4.720 |
| nitro | N#Cc1cnccc1[N+](=O)[O-] | N#Cc1cn[c]cc1[N+](=O)[O-] + [H] | 4.739 |

| substituent | molecule | product | bond dissociation enthalpy (eV) |
| --- | --- | --- | --- |
| methylthio | C=CC(OC(=O)CSC)SC | C=C[CH]SC + CSCC([O])=O | 3.010 |
| dimethylphosphino | C=CC(OC(=O)CP(C)C)SC | C=C[CH]SC + CP(C)CC([O])=O | 3.021 |
| H | C=CC(OC(C)=O)SC | C=C[CH]SC + CC([O])=O | 3.028 |
| isopropyl | C=CC(OC(=O)CC(C)C)SC | C=C[CH]SC + CC(C)CC([O])=O | 3.088 |
| 4-methoxyphenyl | C=CC(OC(=O)Cc1ccc(OC)cc1)SC | C=C[CH]SC + COc1ccc(CC([O])=O)cc1 | 3.127 |
| cyano | C=CC(OC(=O)CC#N)SC | C=C[CH]SC + N#CCC([O])=O | 3.207 |

**Deprotonation enthalpy**

| substituent | molecule | product | deprotonation enthalpy (eV) |
| --- | --- | --- | --- |
| carboxy | CN(CC=O)C(=O)CC(=O)O | CN([CH-]C=O)C(=O)CC(=O)O | 14.481 |
| nitro | CN(CC=O)C(=O)C[N+](=O)[O-] | CN([CH-]C=O)C(=O)C[N+](=O)[O-] | 14.503 |
| cyano | CN(CC=O)C(=O)CC#N | CN([CH-]C=O)C(=O)CC#N | 14.592 |
| acetamido | CC(=O)NCC(=O)N(C)CC=O | CC(=O)NCC(=O)N(C)[CH-]C=O | 14.618 |
| methylsulfonyl | CN(CC=O)C(=O)CS(C)(=O)=O | CN([CH-]C=O)C(=O)CS(C)(=O)=O | 14.651 |
| trifluoromethyl | CN(CC=O)C(=O)CC(F)(F)F | CN([CH-]C=O)C(=O)CC(F)(F)F | 14.705 |
| formyl | CN(CC=O)C(=O)CC=O | CN([CH-]C=O)C(=O)CC=O | 14.756 |
| carbamoyl | CN(CC=O)C(=O)CC(N)=O | CN([CH-]C=O)C(=O)CC(N)=O | 14.767 |
| acetoxy | CC(=O)OCC(=O)N(C)CC=O | CC(=O)OCC(=O)N(C)[CH-]C=O | 14.794 |
| chloro | CN(CC=O)C(=O)CCl | CN([CH-]C=O)C(=O)CCl | 14.834 |
| mercapto | CN(CC=O)C(=O)CS | CN([CH-]C=O)C(=O)CS | 14.846 |
| hydroxy | CN(CC=O)C(=O)CO | CN([CH-]C=O)C(=O)CO | 14.861 |
| bromo | CN(CC=O)C(=O)CBr | CN([CH-]C=O)C(=O)CBr | 14.869 |
| fluoro | CN(CC=O)C(=O)CF | CN([CH-]C=O)C(=O)CF | 14.872 |
| hydroxymethyl | CN(CC=O)C(=O)CCO | CN([CH-]C=O)C(=O)CCO | 14.896 |
| methoxycarbonyl | COC(=O)CC(=O)N(C)CC=O | COC(=O)CC(=O)N(C)[CH-]C=O | 14.897 |
| ethynyl | C#CCC(=O)N(C)CC=O | C#CCC(=O)N(C)[CH-]C=O | 14.933 |
| amino | CN(CC=O)C(=O)CN | CN([CH-]C=O)C(=O)CN | 14.958 |
| methylthio | CSCC(=O)N(C)CC=O | CSCC(=O)N(C)[CH-]C=O | 14.989 |
| methoxy | COCC(=O)N(C)CC=O | COCC(=O)N(C)[CH-]C=O | 15.007 |
| propynyl | CC#CCC(=O)N(C)CC=O | CC#CCC(=O)N(C)[CH-]C=O | 15.017 |
| benzyl | CN(CC=O)C(=O)CCc1ccccc1 | CN([CH-]C=O)C(=O)CCc1ccccc1 | 15.018 |
| cyclopropyl | CN(CC=O)C(=O)CC1CC1 | CN([CH-]C=O)C(=O)CC1CC1 | 15.042 |
| tert-butyl | CN(CC=O)C(=O)CC(C)(C)C | CN([CH-]C=O)C(=O)CC(C)(C)C | 15.045 |
| vinyl | C=CCC(=O)N(C)CC=O | C=CCC(=O)N(C)[CH-]C=O | 15.073 |
| ethyl | CCCC(=O)N(C)CC=O | CCCC(=O)N(C)[CH-]C=O | 15.082 |
| isopropyl | CC(C)CC(=O)N(C)CC=O | CC(C)CC(=O)N(C)[CH-]C=O | 15.083 |
| methyl | CCC(=O)N(C)CC=O | CCC(=O)N(C)[CH-]C=O | 15.107 |
| phenyl | CN(CC=O)C(=O)Cc1ccccc1 | CN([CH-]C=O)C(=O)Cc1ccccc1 | 15.109 |
| H | CC(=O)N(C)CC=O | CC(=O)N(C)[CH-]C=O | 15.142 |
| acetyl | CC(=O)CC(=O)N(C)CC=O | CC(=O)CC(=O)N(C)[CH-]C=O | 15.159 |
| dimethylamino | CN(C)CC(=O)N(C)CC=O | CN(C)CC(=O)N(C)[CH-]C=O | 15.178 |
| aminomethyl | CN(CC=O)C(=O)CCN | CN([CH-]C=O)C(=O)CCN | 15.196 |